**Conformers, computed (gas phase, atoms numbered as in the SMILES, hydrogens last, from a machine-learned potential, ±0.4 kJ/mol)**

**O=C(CBr)OC(=O)CB(O)O**

| conformer | shape | relative energy (kJ/mol) |
| --- | --- | --- |
| 1 | O1-C2-C3-Br4 129°; O1-C2-O5-C6 138°; C2-O5-C6-O7 -7°; O5-C6-C8-B9 -62°; C6-C8-B9-O10 -148° | 0.00 |
| 2 | O1-C2-C3-Br4 118°; O1-C2-O5-C6 -2°; C2-O5-C6-O7 104°; O5-C6-C8-B9 -63°; C6-C8-B9-O10 -143° | 1.60 |
| 3 | O1-C2-C3-Br4 -130°; O1-C2-O5-C6 30°; C2-O5-C6-O7 19°; O5-C6-C8-B9 -65°; C6-C8-B9-O10 -155° | 1.84 |

17
O=C(CBr)OC(=O)CB(O)O conformer 1, 0.00 kJ/mol
O 2.2242 2.2533 0.6763
C 1.1598 1.8341 0.3478
C 0.1148 2.6782 -0.3320
Br -0.5330 1.8256 -1.9445
O 0.8955 0.4806 0.5188
C -0.3373 0.0596 1.0007
O -1.1631 0.8261 1.4004
C -0.4184 -1.4249 0.9726
B -0.3188 -2.1035 -0.4630
O -1.0112 -3.2584 -0.6295
O 0.4383 -1.6316 -1.4846
H -0.7424 2.8221 0.3140
H 0.5742 3.6164 -0.6147
H -1.3297 -1.7276 1.4789
H 0.4329 -1.8089 1.5424
H -0.8690 -3.6358 -1.5007
H 0.8830 -0.8053 -1.2830

17
O=C(CBr)OC(=O)CB(O)O conformer 2, 1.60 kJ/mol
O -1.1214 2.1489 -0.1222
C 0.0281 1.8067 -0.1241
C 1.1418 2.5633 0.5452
Br 1.9359 1.4751 1.9387
O 0.4876 0.7023 -0.7475
C -0.5112 -0.1002 -1.4120
O -0.5799 -0.0369 -2.5914
C -1.2303 -0.9908 -0.4701
B -0.2948 -2.0654 0.2442
O -0.8399 -3.2888 0.4569
O 0.9706 -1.8217 0.6678
H 0.7442 3.4549 1.0114
H 1.9324 2.7948 -0.1604
H -1.6643 -0.3658 0.3154
H -2.0378 -1.4841 -1.0027
H -0.2375 -3.8698 0.9276
H 1.2765 -0.9223 0.5231

17
O=C(CBr)OC(=O)CB(O)O conformer 3, 1.84 kJ/mol
O -0.8890 -0.9075 2.7776
C -0.0823 -0.3422 2.1093
C 1.0768 0.4418 2.6657
Br 1.1804 2.2082 1.8799
O -0.0153 -0.3977 0.7403
C -1.1876 -0.5835 -0.0261
O -2.2717 -0.3769 0.4104
C -0.7966 -0.9510 -1.4123
B -0.0115 0.1911 -2.1977
O -0.1015 0.1508 -3.5516
O 0.7438 1.1560 -1.6161
H 2.0136 -0.0564 2.4346
H 0.9494 0.5577 3.7340
H -0.1268 -1.8134 -1.3662
H -1.6885 -1.2369 -1.9621
H 0.4176 0.8458 -3.9629
H 0.7894 1.1143 -0.6568

**O=C(CBr)OC(=O)CC(F)(F)F**

| conformer | shape | relative energy (kJ/mol) |
| --- | --- | --- |
| 1 | O1-C2-C3-Br4 130°; O1-C2-O5-C6 144°; C2-O5-C6-O7 -19°; O5-C6-C8-C9 175°; C6-C8-C9-F10 61° | 0.00 |
| 2 | O1-C2-C3-Br4 -128°; O1-C2-O5-C6 -141°; C2-O5-C6-O7 11°; O5-C6-C8-C9 82°; C6-C8-C9-F10 58° | 2.87 |
| 3 | O1-C2-C3-Br4 -103°; O1-C2-O5-C6 16°; C2-O5-C6-O7 -142°; O5-C6-C8-C9 156°; C6-C8-C9-F10 65° | 4.41 |
| 4 | O1-C2-C3-Br4 -102°; O1-C2-O5-C6 -9°; C2-O5-C6-O7 128°; O5-C6-C8-C9 -49°; C6-C8-C9-F10 -171° | 4.97 |

16
O=C(CBr)OC(=O)CC(F)(F)F conformer 1, 0.00 kJ/mol
O 2.9990 0.1968 -1.5381
C 1.9245 0.5166 -1.1424
C 1.4228 1.9371 -1.1537
Br -0.3356 2.0693 -1.9520
O 1.0456 -0.4732 -0.7225
C 0.2022 -0.2478 0.3308
O 0.3621 0.6102 1.1438
C -0.8963 -1.2730 0.2924
C -1.8285 -1.2022 1.4748
F -2.4497 -0.0279 1.5554
F -1.1914 -1.4148 2.6252
F -2.7700 -2.1470 1.3563
H 1.3415 2.3251 -0.1453
H 2.1044 2.5247 -1.7548
H -0.4571 -2.2678 0.2495
H -1.4735 -1.1259 -0.6194

16
O=C(CBr)OC(=O)CC(F)(F)F conformer 2, 2.87 kJ/mol
O 1.9095 -0.9193 2.3880
C 1.3739 -0.2094 1.5994
C 1.4967 1.2901 1.6072
Br -0.2337 2.1496 1.5572
O 0.5266 -0.7945 0.6584
C 0.4979 -0.3528 -0.6286
O 1.2897 0.4067 -1.1037
C -0.6257 -1.0149 -1.3857
C -1.9616 -0.3450 -1.1552
F -1.9298 0.9445 -1.4941
F -2.3519 -0.4213 0.1161
F -2.8979 -0.9371 -1.9021
H 1.9849 1.5754 2.5299
H 2.0461 1.6331 0.7388
H -0.7212 -2.0534 -1.0794
H -0.4035 -0.9519 -2.4463

16
O=C(CBr)OC(=O)CC(F)(F)F conformer 3, 4.41 kJ/mol
O 0.0363 -0.3489 2.0115
C -0.9799 -0.1573 1.4083
C -2.3082 -0.7693 1.7402
Br -2.6270 -2.2048 0.4765
O -1.0914 0.6661 0.3318
C 0.0501 1.1062 -0.3497
O 0.0697 2.2191 -0.7559
C 1.0958 0.0465 -0.5834
C 1.9853 0.3603 -1.7622
F 2.7299 1.4436 -1.5649
F 1.2842 0.5368 -2.8830
F 2.8176 -0.6680 -1.9687
H -3.1186 -0.0593 1.6252
H -2.2778 -1.2053 2.7299
H 1.7148 -0.0495 0.3052
H 0.6192 -0.9161 -0.7607

16
O=C(CBr)OC(=O)CC(F)(F)F conformer 4, 4.97 kJ/mol
O 0.1527 -1.8891 -0.3274
C -0.5471 -1.0303 -0.7810
C -2.0071 -1.1749 -1.0894
Br -2.2255 -1.4299 -2.9963
O -0.1056 0.2159 -1.1067
C 1.1905 0.5859 -0.7413
O 1.9223 1.0274 -1.5636
C 1.5182 0.4814 0.7286
C 0.4907 1.1273 1.6273
F 0.9394 1.1699 2.8813
F -0.6700 0.4583 1.6439
F 0.2208 2.3783 1.2475
H -2.5578 -0.2811 -0.8207
H -2.3934 -2.0574 -0.5966
H 1.6046 -0.5656 1.0091
H 2.4674 0.9840 0.8852

**O=C(CBr)OC(=O)CC(F)F**

| conformer | shape | relative energy (kJ/mol) |
| --- | --- | --- |
| 1 | O1-C2-C3-Br4 -132°; O1-C2-O5-C6 -143°; C2-O5-C6-O7 18°; O5-C6-C8-C9 -162°; C6-C8-C9-F10 -172° | 0.00 |
| 2 | O1-C2-C3-Br4 -131°; O1-C2-O5-C6 -143°; C2-O5-C6-O7 17°; O5-C6-C8-C9 167°; C6-C8-C9-F10 -72° | 0.82 |
| 3 | O1-C2-C3-Br4 -128°; O1-C2-O5-C6 -144°; C2-O5-C6-O7 16°; O5-C6-C8-C9 -50°; C6-C8-C9-F10 -62° | 2.40 |
| 4 | O1-C2-C3-Br4 -101°; O1-C2-O5-C6 16°; C2-O5-C6-O7 -144°; O5-C6-C8-C9 148°; C6-C8-C9-F10 -69° | 2.76 |
| 5 | O1-C2-C3-Br4 127°; O1-C2-O5-C6 138°; C2-O5-C6-O7 -11°; O5-C6-C8-C9 -67°; C6-C8-C9-F10 -68° | 3.11 |

16
O=C(CBr)OC(=O)CC(F)F conformer 1, 0.00 kJ/mol
O 3.1561 0.0247 1.0989
C 2.0445 -0.3634 0.9329
C 1.4154 -1.4512 1.7650
Br 0.5572 -2.7979 0.6706
O 1.3080 0.1448 -0.1283
C -0.0293 0.3796 0.0148
O -0.5778 0.4746 1.0742
C -0.6811 0.5034 -1.3298
C -2.0255 1.1755 -1.2336
F -2.6446 1.0965 -2.4388
F -1.8551 2.4910 -0.9527
H 2.2031 -1.9359 2.3269
H 0.6527 -1.0416 2.4165
H -0.8048 -0.5052 -1.7266
H -0.0404 1.0565 -2.0135
H -2.6784 0.7486 -0.4765

16
O=C(CBr)OC(=O)CC(F)F conformer 2, 0.82 kJ/mol
O 2.7016 -1.9151 -0.6712
C 2.0397 -1.0011 -0.2964
C 2.6134 0.3340 0.1002
Br 1.9357 0.9297 1.8111
O 0.6731 -1.1898 -0.1322
C -0.2078 -0.1990 -0.4531
O 0.0672 0.7435 -1.1377
C -1.5636 -0.5187 0.1044
C -2.4835 0.6727 0.0453
F -2.0960 1.5911 0.9637
F -3.7381 0.2744 0.3772
H 2.3490 1.0946 -0.6250
H 3.6861 0.2191 0.1875
H -1.4720 -0.8591 1.1339
H -1.9876 -1.3349 -0.4812
H -2.5171 1.1585 -0.9266

16
O=C(CBr)OC(=O)CC(F)F conformer 3, 2.40 kJ/mol
O 1.5201 -2.5112 -0.2391
C 1.3918 -1.3931 0.1450
C 2.4521 -0.6511 0.9147
Br 1.7403 0.1073 2.5479
O 0.1710 -0.7602 -0.0460
C 0.1039 0.5797 -0.3292
O 1.0360 1.2301 -0.6950
C -1.2996 1.0751 -0.1319
C -2.3241 0.2103 -0.8275
F -2.0910 0.2225 -2.1643
F -3.5540 0.7430 -0.6252
H 3.2218 -1.3607 1.1888
H 2.8489 0.1717 0.3326
H -1.5131 1.0713 0.9373
H -1.3695 2.0895 -0.5134
H -2.3347 -0.8242 -0.4944

16
O=C(CBr)OC(=O)CC(F)F conformer 4, 2.76 kJ/mol
O 1.3179 1.1798 1.0421
C 1.5728 0.6853 -0.0176
C 2.4444 1.3003 -1.0713
Br 1.2821 2.0613 -2.4230
O 1.1223 -0.5333 -0.4226
C 0.0541 -1.1397 0.2392
O 0.0695 -2.3220 0.3622
C -1.0794 -0.2412 0.6555
C -2.3847 -0.9952 0.6001
F -2.6976 -1.2658 -0.6923
F -3.3678 -0.2025 1.0952
H 3.0640 0.5606 -1.5639
H 3.0243 2.1087 -0.6461
H -0.8972 0.0971 1.6737
H -1.1470 0.6382 0.0177
H -2.3777 -1.9317 1.1512